Calculated enthalpies of isomers (isolated molecules, 298.15 K):

C13H19BrF4N2OSSi (±0.3 kcal/mol):

| isomer | enthalpy above the lowest of these (kcal/mol) |
| --- | --- |
| C[C@@](Br)(CC(F)F)[C@@](O)(c1ncnc(S)c1[Si](C)(C)C)C(F)F | 0.0 |
| C[C@@](Br)(CC(F)F)[C@](O)(c1ncnc(S)c1[Si](C)(C)C)C(F)F | 1.4 |

C6H9ClFN (±0.4 kcal/mol):

| isomer | enthalpy above the lowest of these (kcal/mol) |
| --- | --- |
| C=C[C@@H](F)N/C=C\CCl | 21.9 |
| C=C[C@@H](Cl)N/C=C/CF | 26.0 |
| N#CC[C@@H](Cl)CCCF | 0.0 |

C5H11ClO (±0.3 kcal/mol):

| isomer | enthalpy above the lowest of these (kcal/mol) |
| --- | --- |
| CC[C@@H](Cl)COC | 16.4 |
| COCC[C@@H](C)Cl | 15.1 |
| CC[C@@H](Cl)CCO | 6.0 |
| C[C@@H](CCl)CCO | 7.8 |
| CC(C)(C)[C@@H](O)Cl | 0.0 |
| CCC[C@@H](O)CCl | 5.0 |
| CC(C)C[C@@H](O)Cl | 2.4 |
| COC[C@@H](C)CCl | 16.8 |

C10H11F3S (±0.6 kcal/mol):

| isomer | enthalpy above the lowest of these (kcal/mol) |
| --- | --- |
| FC(F)(F)c1ccc(CCCS)cc1 | 0.0 |
| CCSCc1ccc(C(F)(F)F)cc1 | 1.4 |
| FC(F)(F)[C@@H]1CC[C@H](c2cccs2)C1 | 1.0 |

C4H5F2N (±0.17 kcal/mol):

| isomer | enthalpy above the lowest of these (kcal/mol) |
| --- | --- |
| FC/C=C/C=N/F | 0.0 |
| FC/C=C\C=N\F | 1.9 |
| FC/C=C/C=N\F | 0.4 |
| FC/C=C\C=N/F | 2.5 |

C5H5FOS (±0.18 kcal/mol):

| isomer | enthalpy above the lowest of these (kcal/mol) |
| --- | --- |
| C=C/C=C(\F)C(=O)S | 0.0 |
| C=C/C=C(/F)C(=O)S | 1.6 |

C8H8FN3 (±0.5 kcal/mol):

| isomer | enthalpy above the lowest of these (kcal/mol) |
| --- | --- |
| C[C@@H](N=[N+]=[N-])c1ccc(F)cc1 | 48.1 |
| NCc1ccc2nc(F)[nH]c2c1 | 4.1 |
| N#C[C@@](N)(F)Cc1ccncc1 | 16.3 |
| [N-]=[N+]=NCCc1ccc(F)cc1 | 49.9 |
| CC(C)(C#N)c1nccnc1F | 19.1 |
| NCc1nc2ccc(F)cc2[nH]1 | 0.0 |
| Fc1ccc([C@@H]2CN=NN2)cc1 | 44.8 |
| CC(C)c1nc(F)cc(C#N)n1 | 12.3 |

C6H10N2O3 (±0.2 kcal/mol):

| isomer | enthalpy above the lowest of these (kcal/mol) |
| --- | --- |
| CC(=O)N/C=C(/O)CC(N)=O | 1.6 |
| CC(=O)N/C=C(\O)CC(N)=O | 0.0 |